# Conformers, computed (isolated molecules, atoms numbered as in the SMILES, hydrogens last, from a machine-learned potential, ±0.1 kcal/mol)

## O=C(Cc1ccc(Cl)cc1)CC1CC1

conformer	shape	relative energy (kcal/mol)
1	O1-C2-C3-C4 104°; C2-C3-C4-C5 119°; O1-C2-C11-C12 -20°; C2-C11-C12-C13 -86°	0.00
2	O1-C2-C3-C4 100°; C2-C3-C4-C5 -66°; O1-C2-C11-C12 -19°; C2-C11-C12-C13 -154°	0.01
3	O1-C2-C3-C4 -108°; C2-C3-C4-C5 58°; O1-C2-C11-C12 -112°; C2-C11-C12-C13 -163°	0.36
4	O1-C2-C3-C4 -106°; C2-C3-C4-C5 66°; O1-C2-C11-C12 -100°; C2-C11-C12-C13 -90°	0.43
5	O1-C2-C3-C4 -116°; C2-C3-C4-C5 68°; O1-C2-C11-C12 -12°; C2-C11-C12-C13 -157°	0.69

## CC(C)(C)[C@H]1CO[C@H]2CCNC[C@H]2[C@H]1OCc1cccnc1

conformer	shape	relative energy (kcal/mol)
1	C1-C2-C5-C6 -166°; C13-C14-O15-C16 -96°; C14-O15-C16-C17 179°; O15-C16-C17-C18 -68°; C2 on C5 equatorial; C9 on C8 axial; C12 on C13 equatorial; O15 on C14 axial; O7 on C8 equatorial; C14 on C13 axial	0.00
2	C1-C2-C5-C6 69°; C13-C14-O15-C16 -108°; C14-O15-C16-C17 171°; O15-C16-C17-C18 -164°; C2 on C5 equatorial; C9 on C8 axial; C12 on C13 equatorial; O15 on C14 axial; O7 on C8 equatorial; C14 on C13 axial	1.45
3	C1-C2-C5-C6 -158°; C13-C14-O15-C16 -157°; C14-O15-C16-C17 68°; O15-C16-C17-C18 50°; C2 on C5 axial; C9 on C8 equatorial; C12 on C13 axial; O15 on C14 equatorial; O7 on C8 axial; C14 on C13 equatorial	5.59
4	C1-C2-C5-C6 -31°; C13-C14-O15-C16 -157°; C14-O15-C16-C17 178°; O15-C16-C17-C18 -36°; C2 on C5 axial; C9 on C8 equatorial; C12 on C13 axial; O15 on C14 equatorial; O7 on C8 axial; C14 on C13 equatorial	6.06
5	C1-C2-C5-C6 -159°; C13-C14-O15-C16 -85°; C14-O15-C16-C17 -72°; O15-C16-C17-C18 143°; C2 on C5 axial; C9 on C8 equatorial; C12 on C13 axial; O15 on C14 equatorial; O7 on C8 axial; C14 on C13 equatorial	6.56

## CC(C)(C)[C@H]1CO[C@H]2CCNC[C@H]2[C@@H]1OCc1cccnc1

conformer	shape	relative energy (kcal/mol)
1	C1-C2-C5-C6 -159°; C13-C14-O15-C16 89°; C14-O15-C16-C17 72°; O15-C16-C17-C18 45°; C2 on C5 axial; C9 on C8 equatorial; C12 on C13 axial; O15 on C14 axial; O7 on C8 axial; C14 on C13 equatorial	0.00
2	C1-C2-C5-C6 -52°; C13-C14-O15-C16 82°; C14-O15-C16-C17 -179°; O15-C16-C17-C18 160°	5.25
3	C1-C2-C5-C6 -74°; C13-C14-O15-C16 -50°; C14-O15-C16-C17 -170°; O15-C16-C17-C18 -32°	5.53
4	C1-C2-C5-C6 168°; C13-C14-O15-C16 115°; C14-O15-C16-C17 -161°; O15-C16-C17-C18 21°	5.57